## Geometry (computed, gas phase, Å, at the energy minimum)

34
C9H10N8O6S
N -0.8798 1.4820 -2.2212
H 0.2122 2.9379 -2.5745
O 0.2865 2.1950 -1.9691
O 0.7529 -0.8155 -0.4728
H 1.3386 -0.1685 1.6952
N -2.5308 -3.0121 1.6503
C -0.9797 0.4962 -1.4244
O -0.0781 0.9615 0.6706
N -3.5925 -1.5291 -2.4566
C 3.9677 0.2046 -1.3319
O -2.0090 -2.4470 2.5970
H 2.7845 1.7330 2.1975
C 0.0072 0.1140 -0.3496
C 3.5817 0.6027 0.0644
H 2.1628 1.8971 -0.6797
S -4.5141 -2.9042 -0.2935
N 1.0652 4.2932 1.4953
N -2.5307 -1.0696 -0.5473
N 2.6659 1.6235 0.1494
N -2.0566 -0.3873 -1.5914
H 0.4122 1.0402 2.6364
O -2.0399 -3.8921 0.9766
C -3.4930 -1.7682 -1.1218
N -2.6712 -0.6539 -2.7392
H 3.3102 -0.6085 -1.6394
C -3.9472 -2.5582 1.3556
C 0.9200 0.8341 1.6993
H -3.9623 -1.4999 1.5897
H 3.8637 1.0256 -2.0379
C 2.0253 1.8517 1.4237
H 4.9905 -0.1572 -1.3269
O 4.0192 0.0669 1.0634
H -4.5823 -3.1111 2.0429
C 1.5006 3.2232 1.4698

Structure: CC(=O)N[C@@H](C#N)COC(=O)/C(=N\O)n1nnc(SC[N+](=O)[O-])n1